**Enthalpies of homolysis (calculated, isolated molecules, 298.15 K, ±2 kJ/mol)**

COc1ccc(-c2ccc(CC#N)o2)cc1

bond: radicals formed, enthalpy of homolysis (kJ/mol)
C-C: COc1cc[c]cc1 + N#CCc1cc[c]o1, 541
C-H: COc1ccc(-c2c[c]c(CC#N)o2)cc1 + [H], 506
C-H: COc1ccc(-c2[c]cc(CC#N)o2)cc1 + [H], 501
C-H: COc1[c]cc(-c2ccc(CC#N)o2)cc1 + [H], 472
C-H: COc1c[c]c(-c2ccc(CC#N)o2)cc1 + [H], 472
C-C: COc1ccc(-c2cc[c]o2)cc1 + [CH2]C#N, 434
C-O: C[O] + N#CCc1ccc(-c2cc[c]cc2)o1, 428
C-C: [CH2]c1ccc(-c2ccc(OC)cc2)o1 + [C]#N, 424
C-H: [CH2]Oc1ccc(-c2ccc(CC#N)o2)cc1 + [H], 409
C-H: COc1ccc(-c2ccc([CH]C#N)o2)cc1 + [H], 321
C-O: [CH3] + N#CCc1ccc(-c2ccc([O])cc2)o1, 256

COc1ccc(C#N)o1

C-C: COc1cc[c]o1 + [C]#N, 588
C-H: COc1[c]cc(C#N)o1 + [H], 508
C-H: COc1c[c]c(C#N)o1 + [H], 505
C-O: C[O] + N#Cc1cc[c]o1, 463
C-H: [CH2]Oc1ccc(C#N)o1 + [H], 417
C-O: [CH3] + N#Cc1ccc([O])o1, 200

COc1ccc(C(=O)O)o1

C-H: COc1[c]cc(C(=O)O)o1 + [H], 506
C-H: COc1c[c]c(C(=O)O)o1 + [H], 504
C-C: COc1cc[c]o1 + O=[C]O, 481
C-O: C[O] + O=C(O)c1cc[c]o1, 461
O-H: COc1ccc(C([O])=O)o1 + [H], 460
C-O: COc1ccc([C]=O)o1 + [OH], 451
C-H: [CH2]Oc1ccc(C(=O)O)o1 + [H], 416
C-O: [CH3] + [O]c1ccc(C(=O)O)o1, 199

COc1ccc(C(C)(C)C)o1

C-H: COc1[c]cc(C(C)(C)C)o1 + [H], 505
C-H: COc1c[c]c(C(C)(C)C)o1 + [H], 499
C-C: COc1cc[c]o1 + C[C](C)C, 462
C-O: C[O] + CC(C)(C)c1cc[c]o1, 454
C-H: [CH2]C(C)(C)c1ccc(OC)o1 + [H], 431
C-H: [CH2]Oc1ccc(C(C)(C)C)o1 + [H], 413
C-C: COc1ccc([C](C)C)o1 + [CH3], 308
C-O: [CH3] + CC(C)(C)c1ccc([O])o1, 181

COc1ccc(C(C)=O)o1

C-H: COc1[c]cc(C(C)=O)o1 + [H], 505
C-H: COc1c[c]c(C(C)=O)o1 + [H], 504
C-O: C[O] + CC(=O)c1cc[c]o1, 460
C-C: COc1cc[c]o1 + C[C]=O, 455
C-H: [CH2]Oc1ccc(C(C)=O)o1 + [H], 416
C-H: [CH2]C(=O)c1ccc(OC)o1 + [H], 403
C-C: COc1ccc([C]=O)o1 + [CH3], 360
C-O: [CH3] + CC(=O)c1ccc([O])o1, 192

COc1ccc(C(C)C)o1

C-H: COc1[c]cc(C(C)C)o1 + [H], 505
C-H: COc1c[c]c(C(C)C)o1 + [H], 500
C-C: COc1cc[c]o1 + C[CH]C, 465
C-O: C[O] + CC(C)c1cc[c]o1, 453
C-H: [CH2]C(C)c1ccc(OC)o1 + [H], 429
C-H: [CH2]Oc1ccc(C(C)C)o1 + [H], 413
C-H: COc1ccc([C](C)C)o1 + [H], 347
C-C: C[CH]c1ccc(OC)o1 + [CH3], 305
C-O: [CH3] + CC(C)c1ccc([O])o1, 180

COc1ccc(C=[N+]=[N-])o1

C-H: COc1[c]cc(C=[N+]=[N-])o1 + [H], 506
C-H: COc1c[c]c(C=[N+]=[N-])o1 + [H], 503
C-C: COc1cc[c]o1 + [CH]=[N+]=[N-], 464
C-O: C[O] + [N-]=[N+]=Cc1cc[c]o1, 456
C-H: [CH2]Oc1ccc(C=[N+]=[N-])o1 + [H], 414
C-H: COc1ccc([C]=[N+]=[N-])o1 + [H], 356
C-O: [CH3] + [N-]=[N+]=Cc1ccc([O])o1, 156

COc1ccc(CN)o1

C-H: COc1[c]cc(CN)o1 + [H], 505
C-H: COc1c[c]c(CN)o1 + [H], 500
C-O: C[O] + NCc1cc[c]o1, 455
C-C: COc1cc[c]o1 + [CH2]N, 442
N-H: COc1ccc(C[NH])o1 + [H], 423
C-H: [CH2]Oc1ccc(CN)o1 + [H], 414
C-H: COc1ccc([CH]N)o1 + [H], 338
C-N: [CH2]c1ccc(OC)o1 + [NH2], 290
C-O: [CH3] + NCc1ccc([O])o1, 184